## Tautomers (computed, isolated molecules, 298.15 K, ±0.3 kcal/mol)

tautomer A	tautomer B	ΔH (A to B) (kcal/mol)	ΔG (A to B) (kcal/mol)
COC(O)=CC(=N)O	COC(=O)CC(=N)O	-12.3	-13.2
COC(=O)C=C(N)O	COC(=O)CC(=N)O	5.7	4.9
COC(O)=CC(N)=O	COC(=O)CC(=N)O	2.8	3.0
COC(=O)CC(N)=O	COC(=O)CC(=N)O	12.9	13.0
COC=C(N)O	COCC(=N)O	-12.5	-12.2
COCC(N)=O	COCC(=N)O	12.2	12.8
CP(C)CC(N)=O	CP(C)CC(=N)O	11.7	12.6
CP(C)C=C(N)O	CP(C)CC(=N)O	-5.6	-5.2
CS(=O)C=C(N)O	CS(=O)CC(=N)O	-4.0	-3.9
CS(=O)CC(N)=O	CS(=O)CC(=N)O	12.0	12.5
C[Si](C)(C)C=C(N)O	C[Si](C)(C)CC(=N)O	-10.5	-10.0
C[Si](C)(C)CC(N)=O	C[Si](C)(C)CC(=N)O	11.6	12.0
N#CCC(N)=O	N#CCC(=N)O	12.3	12.8
N#CC=C(N)O	N#CCC(=N)O	-1.9	-2.0
NC(O)=CC(=O)O	N=C(O)CC(=O)O	6.7	5.8
NC(=O)C=C(O)O	N=C(O)CC(=O)O	4.5	4.6
NC(=O)CC(=O)O	N=C(O)CC(=O)O	12.7	12.9
N=C(O)C=C(O)O	N=C(O)CC(=O)O	-10.4	-11.5
NC(=O)CC(F)F	N=C(O)CC(F)F	12.0	12.4
NC(O)=CC(F)F	N=C(O)CC(F)F	-8.9	-9.0